# Computed enthalpies of isomers (gas phase, 298.15 K, from a machine-learned potential, ±0.3 kcal/mol)

## C6H4N2S

isomer: relative enthalpy (kcal/mol)
N#Cc1cnccc1S: 0.0
N#Cc1cncc(S)c1: 2.6
C#Cc1nccc(S)n1: 35.8

## C15H21NO

C=C[C@@H](O/C=C\c1ccc(N)cc1)C(C)(C)C: 0.0
C=C[C@@H](O/C=C/c1ccc(N)cc1)C(C)(C)C: 1.5

## C13H15FO

O=C1CC[C@@H](F)C[C@@H]1Cc1ccccc1: 0.0
O=C1CC[C@@H](F)C[C@H]1Cc1ccccc1: 0.8

## C7H9F3O

CC/C=C/C(=O)CC(F)(F)F: 0.0
C=CC[C@@H](CC=O)C(F)(F)F: 5.6
C=C(C)/C=C(/C)OC(F)(F)F: 10.6
FC(F)(F)[C@@]12CCCO[C@@H]1C2: 14.3
C=C(C)[C@@H](O)/C=C/C(F)(F)F: 14.9
OCCCC=C=CC(F)(F)F: 30.0